Conformers (computed, isolated molecules, atoms numbered as in the SMILES, hydrogens last, ±0.1 kcal/mol)

CN(C)CO[C@@H]1CC[C@@H]2OCCCC[C@H]2C[C@H]1P(C)C

conformer,shape,ΔE (kcal/mol)
1,C1-N2-C4-O5 67°; N2-C4-O5-C6 69°; C4-O5-C6-C7 -150°; C16-C17-P18-C19 -170°,0.00
2,C1-N2-C4-O5 -62°; N2-C4-O5-C6 -113°; C4-O5-C6-C7 -72°; C16-C17-P18-C19 -144°,0.74
3,C1-N2-C4-O5 65°; N2-C4-O5-C6 -166°; C4-O5-C6-C7 -151°; C16-C17-P18-C19 63°,0.84
4,C1-N2-C4-O5 65°; N2-C4-O5-C6 90°; C4-O5-C6-C7 -74°; C16-C17-P18-C19 -74°,1.68
5,C1-N2-C4-O5 -66°; N2-C4-O5-C6 -176°; C4-O5-C6-C7 -70°; C16-C17-P18-C19 -58°,1.75

O=C(O[C@@H]1NC[C@@H]2CCCCC[C@H]2O1)n1ncnn1

conformer,shape,ΔE (kcal/mol)
1,O1-C2-O3-C4 6°; C2-O3-C4-N5 -157°; O1-C2-N15-N16 -179°; O3 on C4 axial; C8 on C7 equatorial; C12 on C13 equatorial,0.00
2,O1-C2-O3-C4 8°; C2-O3-C4-N5 -158°; O1-C2-N15-N16 4°,3.23
3,O1-C2-O3-C4 -2°; C2-O3-C4-N5 -68°; O1-C2-N15-N16 -2°,3.27
4,O1-C2-O3-C4 5°; C2-O3-C4-N5 -160°; O1-C2-N15-N16 2°,3.29
5,O1-C2-O3-C4 6°; C2-O3-C4-N5 -156°; O1-C2-N15-N16 -178°,3.67

O=C(O[C@@H]1NC[C@H]2CCCCC[C@@H]2O1)n1ncnn1

conformer,shape,ΔE (kcal/mol)
1,O1-C2-O3-C4 5°; C2-O3-C4-N5 -158°; O1-C2-N15-N16 -178°; O3 on C4 equatorial; C8 on C7 equatorial; C12 on C13 equatorial,0.00
2,O1-C2-O3-C4 8°; C2-O3-C4-N5 -158°; O1-C2-N15-N16 2°; O3 on C4 equatorial; C8 on C7 equatorial; C12 on C13 equatorial,0.19
3,O1-C2-O3-C4 -7°; C2-O3-C4-N5 58°; O1-C2-N15-N16 -2°; O3 on C4 equatorial; C8 on C7 equatorial; C12 on C13 equatorial; hydrogen bond N5-H···O1 2.17 Å,1.08
4,O1-C2-O3-C4 -7°; C2-O3-C4-N5 58°; O1-C2-N15-N16 -2°; O3 on C4 equatorial; C8 on C7 equatorial; C12 on C13 equatorial; hydrogen bond N5-H···O1 2.18 Å,2.39
5,O1-C2-O3-C4 2°; C2-O3-C4-N5 -73°; O1-C2-N15-N16 179°; O3 on C4 equatorial; C8 on C7 equatorial; C12 on C13 equatorial,2.56

CC(C)c1cccc(CCF)c1

conformer,shape,ΔE (kcal/mol)
1,C1-C2-C4-C5 117°; C7-C8-C9-C10 -89°; C8-C9-C10-F11 180°,0.00
2,C1-C2-C4-C5 -62°; C7-C8-C9-C10 90°; C8-C9-C10-F11 180°,0.02
3,C1-C2-C4-C5 122°; C7-C8-C9-C10 97°; C8-C9-C10-F11 66°,0.39
4,C1-C2-C4-C5 122°; C7-C8-C9-C10 -83°; C8-C9-C10-F11 67°,0.56
5,C1-C2-C4-C5 61°; C7-C8-C9-C10 85°; C8-C9-C10-F11 -66°,0.57

FC(F)(F)[C@@H]1CCC[C@@H]2NCS[C@@H]2N1

conformer,shape,ΔE (kcal/mol)
1,F1-C2-C5-C6 -180°,0.00
2,F1-C2-C5-C6 -171°,2.23
3,F1-C2-C5-C6 60°,3.97
4,F1-C2-C5-C6 -179°,5.66
5,F1-C2-C5-C6 -173°,7.56

FC(F)(F)[C@@H]1CCC[C@H]2NCS[C@@H]2N1

conformer,shape,ΔE (kcal/mol)
1,F1-C2-C5-C6 -65°,0.00
2,F1-C2-C5-C6 56°,0.01
3,F1-C2-C5-C6 -56°,1.99
4,F1-C2-C5-C6 177°,3.74